Effects of one substituent, calculated (gas phase, 298.15 K, ±2 kJ/mol)

Bond dissociation enthalpy:

substituent  molecule                             product                                       bond dissociation enthalpy (kJ/mol)
ethynyl      C#CCNS(=O)(=O)c1cccc(C(C)(C)C)c1     C#C[CH]NS(=O)(=O)c1cccc(C(C)(C)C)c1 + [H]     353.2
carboxy      CC(C)(C)c1cccc(S(=O)(=O)NCC(=O)O)c1  CC(C)(C)c1cccc(S(=O)(=O)N[CH]C(=O)O)c1 + [H]  358.6
cyano        CC(C)(C)c1cccc(S(=O)(=O)NCC#N)c1     CC(C)(C)c1cccc(S(=O)(=O)N[CH]C#N)c1 + [H]     364.9
amino        CC(C)(C)c1cccc(S(=O)(=O)NCN)c1       CC(C)(C)c1cccc(S(=O)(=O)N[CH]N)c1 + [H]       379.7
methoxy      COCNS(=O)(=O)c1cccc(C(C)(C)C)c1      CO[CH]NS(=O)(=O)c1cccc(C(C)(C)C)c1 + [H]      394.0
isopropyl    CC(C)CNS(=O)(=O)c1cccc(C(C)(C)C)c1   CC(C)[CH]NS(=O)(=O)c1cccc(C(C)(C)C)c1 + [H]   395.4
ethyl        CCCNS(=O)(=O)c1cccc(C(C)(C)C)c1      CC[CH]NS(=O)(=O)c1cccc(C(C)(C)C)c1 + [H]      396.8
chloro       CC(C)(C)c1cccc(S(=O)(=O)NCCl)c1      CC(C)(C)c1cccc(S(=O)(=O)N[CH]Cl)c1 + [H]      401.0

Deprotonation enthalpy:

substituent     molecule              product                   deprotonation enthalpy (kJ/mol)
formyl          O=CCC(=O)CCO          O=C[CH-]C(=O)CCO          1378.1
acetyl          CC(=O)CC(=O)CCO       CC(=O)[CH-]C(=O)CCO       1395.9
difluoromethyl  O=C(CCO)CC(F)F        O=C([CH-]C(F)F)CCO        1424.9
trimethylsilyl  C[Si](C)(C)CC(=O)CCO  C[Si](C)(C)[CH-]C(=O)CCO  1457.9
2-hydroxyethyl  O=C(CCO)CCCO          O=C([CH-]CCO)CCO          1460.7
hydroxy         O=C(CO)CCO            O=C([CH-]O)CCO            1466.8
ethyl           CCCC(=O)CCO           CC[CH-]C(=O)CCO           1487.8
methyl          CCC(=O)CCO            C[CH-]C(=O)CCO            1492.8